## Computed conformers of COc1cnc(CN)cn1 (isolated molecules, atoms numbered as in the SMILES, hydrogens last, from a machine-learned potential, ±0.4 kJ/mol)

{"conformer": "1", "shape": "C1-O2-C3-C4 -180°; N5-C6-C7-N8 58°; C6-C7-N8-H17 -55°", "relative_energy_kj_per_mol": 0.0}
{"conformer": "2", "shape": "C1-O2-C3-C4 180°; N5-C6-C7-N8 164°; C6-C7-N8-H17 -73°", "relative_energy_kj_per_mol": 0.2}
{"conformer": "3", "shape": "C1-O2-C3-C4 -180°; N5-C6-C7-N8 0°; C6-C7-N8-H17 57°", "relative_energy_kj_per_mol": 3.2}
{"conformer": "4", "shape": "C1-O2-C3-C4 180°; N5-C6-C7-N8 80°; C6-C7-N8-H17 -176°", "relative_energy_kj_per_mol": 7.7}